# Heats of reaction (computed, gas phase, 298.15 K, ±0.7 kcal/mol)

reaction: type, heat of reaction (kcal/mol)
O=CC(CCc1ccccc1)C(=O)NCBr + [H][H] (hydrogen) → O=C(NCBr)C(CO)CCc1ccccc1: hydrogenation of the C=O bond, -22.1
O=CC(CO)C(=O)NCO + O (water) → O=C(NCO)C(CO)C(O)O: hydration of the carbonyl group, -8.5
O=CC(Cc1ccccc1)C(=O)NCS + CO (methanol) → COC(O)C(Cc1ccccc1)C(=O)NCS: addition of methanol to the carbonyl group, -13.5
O=CCC(O)C(=O)NCC(F)(F)F + O (water) → O=C(NCC(F)(F)F)C(O)CC(O)O: hydration of the carbonyl group, -9.0
O=CCC(O)C(=O)NCCO + OO (hydrogen peroxide) → O=C(O)CC(O)C(=O)NCCO + O (water): oxidation of the C(=O)-H group with hydrogen peroxide, -86.6
C#CC(C)C(=O)O + ClCl (chlorine) → C#CC(C)(Cl)C(=O)O + Cl (hydrogen chloride): chlorination of a saturated carbon, -24.6
C#CCC(CC(=O)O)C(=O)O + CN (methylamine) → C#CCC(CC(=O)NC)C(=O)O + O (water): condensation of the acid with methylamine, -8.9
C#CCC(CCc1ccccc1)C(=O)O → C#CCCCCc1ccccc1 + O=C=O (carbon dioxide): loss of carbon dioxide, -6.1
C#CCC(Cc1ccc(OC)cc1)C(=O)O + C (methane) → C#CC (propyne) + COc1ccc(CC(C)C(=O)O)cc1: exchange of groups with methane, 2.3
C=C(C)C(C)C(=O)O + Cl (hydrogen chloride) → CC(C(=O)O)C(C)(C)Cl: addition of hydrogen chloride to the C=C bond, -16.7
C=C(C)C(CB(O)O)C(=O)O + C (methane) → C=C(C)CCB(O)O + CC(=O)O (acetic acid): exchange of groups with methane, 4.1
C=C(C)CC(C(=O)O)c1ccc(C(F)(F)F)cc1 + [H][H] (hydrogen) → CC(C)CC(C(=O)O)c1ccc(C(F)(F)F)cc1: hydrogenation of the C=C bond, -28.5